## Computed reaction energies (isolated molecules, 298.15 K, ±3 kJ/mol)

reaction,type,heat of reaction (kJ/mol)
C=CCC(Cl)CC ⇌ C=CCC=CC + Cl,loss of hydrogen chloride,65.6
C=CCC(Cl)CC + BrBr ⇌ CCC(Cl)CC(Br)CBr,addition of bromine to the C=C bond,-127.2
C=CCC(Cl)CC + Cl ⇌ CCC(Cl)CCCCl,addition of hydrogen chloride to the C=C bond,-64.4
C=CCC(Cl)CC + ClCl ⇌ C=CCC(Cl)CCCl + Cl,chlorination of a saturated carbon,-120.9
CN(C)c1cccc(NC(=O)CC(C)(C)C)c1 + O ⇌ CC(C)(C)CC(=O)O + CN(C)c1cccc(N)c1,hydrolysis of the C(=O)-N bond,12.7
CN(C)c1cccc(NC(=O)CC(C)(C)C)c1 + C ⇌ CC(C)C + CCC(=O)Nc1cccc(N(C)C)c1,exchange of groups with methane,20.2
CN(C)c1cccc(NC(=O)CC(C)(C)C)c1 + ClCl ⇌ CN(C)c1cc(NC(=O)CC(C)(C)C)ccc1Cl + Cl,chlorination of the aromatic ring,-113.3
CN(C)c1cccc(NC(=O)CC(C)(C)C)c1 + ClCl ⇌ CN(C)c1ccc(Cl)c(NC(=O)CC(C)(C)C)c1 + Cl,chlorination of the aromatic ring,-128.0
CC(C)C1CCN(O)C1 + ClCl ⇌ CC(CCl)C1CCN(O)C1 + Cl,chlorination of a saturated carbon,-120.3
CC(C)C1CCN(O)C1 + ClCl ⇌ CC(C)C1CC(Cl)N(O)C1 + Cl,chlorination of a saturated carbon,-138.2
CC(C)C1CCN(O)C1 + C ⇌ CC1CCN(O)C1 + CCC,exchange of groups with methane,19.3
CC(=O)CN(C)C(=O)CP(C)C + O ⇌ CNCC(C)=O + CP(C)CC(=O)O,hydrolysis of the C(=O)-N bond,26.6
CC(=O)CN(C)C(=O)CP(C)C + C ⇌ CC(C)=O + CN(C)C(=O)CP(C)C,exchange of groups with methane,19.5
CC(=O)CN(C)C(=O)CP(C)C + NO ⇌ CC(CN(C)C(=O)CP(C)C)=NO + O,oxime formation,-45.0
CC(=O)CN(C)C(=O)CP(C)C + ClCl ⇌ CN(CC(=O)CCl)C(=O)CP(C)C + Cl,chlorination of a saturated carbon,-100.9
CC(C)(C)C1CCC=C1Cl + C ⇌ CC + CC(C)C1CCC=C1Cl,exchange of groups with methane,11.9
CC(C)(C)C1CCC=C1Cl + Br ⇌ CC(C)(C)C1CCC(Br)C1Cl,addition of hydrogen bromide to the C=C bond,-71.8
CC(C)(C)C1CCC=C1Cl + O ⇌ CC(C)(C)C1CCCC1(O)Cl,addition of water to the C=C bond,-44.2
CC(C)(C)C1CCC=C1Cl + Cl ⇌ CC(C)(C)C1CCCC1(Cl)Cl,addition of hydrogen chloride to the C=C bond,-36.7
Cn1ccc(OC(F)(F)F)c1S(C)(=O)=O + O[N+](=O)[O-] ⇌ Cn1cc([N+](=O)[O-])c(OC(F)(F)F)c1S(C)(=O)=O + O,nitration of the aromatic ring with nitric acid,-97.4
Cn1ccc(OC(F)(F)F)c1S(C)(=O)=O + ClCl ⇌ Cn1c(Cl)cc(OC(F)(F)F)c1S(C)(=O)=O + Cl,chlorination of the aromatic ring,-106.8
Cn1ccc(OC(F)(F)F)c1S(C)(=O)=O + ClCl ⇌ Cn1ccc(OC(F)(F)F)c1S(=O)(=O)CCl + Cl,chlorination of a saturated carbon,-99.3
Cn1ccc(OC(F)(F)F)c1S(C)(=O)=O + ClCl ⇌ Cn1cc(Cl)c(OC(F)(F)F)c1S(C)(=O)=O + Cl,chlorination of the aromatic ring,-101.0
CCc1cncnc1C + O[N+](=O)[O-] ⇌ CCc1cnc([N+](=O)[O-])nc1C + O,nitration of the aromatic ring with nitric acid,-108.7
CCc1cncnc1C + C ⇌ CC + Cc1cncnc1C,exchange of groups with methane,8.2
CCc1cncnc1C + O[N+](=O)[O-] ⇌ CCc1c(C)ncnc1[N+](=O)[O-] + O,nitration of the aromatic ring with nitric acid,-111.0
CCc1cncnc1C + ClCl ⇌ CCc1c(C)ncnc1Cl + Cl,chlorination of the aromatic ring,-131.2
O=C(CO)C(O)O + CN ⇌ CN=C(CO)C(O)O + O,imine formation with methylamine,-12.0
O=C(CO)C(O)O + C#N ⇌ N#CC(O)(CO)C(O)O,addition of hydrogen cyanide to the carbonyl group,-59.0
O=C(CO)C(O)O + NO ⇌ OCC(=NO)C(O)O + O,oxime formation,-36.3
O=C(CO)C(O)O + C ⇌ CC(=O)C(O)O + CO,exchange of groups with methane,20.3
CSc1cccc(S(=O)(=O)NCC#N)c1 + O[N+](=O)[O-] ⇌ CSc1cc(S(=O)(=O)NCC#N)ccc1[N+](=O)[O-] + O,nitration of the aromatic ring with nitric acid,-94.2
CSc1cccc(S(=O)(=O)NCC#N)c1 + ClCl ⇌ CSc1cc(Cl)cc(S(=O)(=O)NCC#N)c1 + Cl,chlorination of the aromatic ring,-114.6
CSc1cccc(S(=O)(=O)NCC#N)c1 + ClCl ⇌ CSc1cc(S(=O)(=O)NCC#N)ccc1Cl + Cl,chlorination of the aromatic ring,-113.0
CSc1cccc(S(=O)(=O)NCC#N)c1 + O[N+](=O)[O-] ⇌ CSc1ccc([N+](=O)[O-])c(S(=O)(=O)NCC#N)c1 + O,nitration of the aromatic ring with nitric acid,-108.9
N#CC1CC(N)CCC1=O + CO ⇌ COC1(O)CCC(N)CC1C#N,addition of methanol to the carbonyl group,-53.5
N#CC1CC(N)CCC1=O + [H][H] ⇌ N#CC1CC(N)CCC1O,hydrogenation of the C=O bond,-77.7
N#CC1CC(N)CCC1=O + CN ⇌ CN=C1CCC(N)CC1C#N + O,imine formation with methylamine,-4.1
N#CC1CC(N)CCC1=O + ClCl ⇌ N#CC1(Cl)CC(N)CCC1=O + Cl,chlorination of a saturated carbon,-97.0
CC(=O)C(O)C(=O)CCC(=O)O + CO ⇌ COC(=O)CCC(=O)C(O)C(C)=O + O,esterification with methanol,-24.2
CC(=O)C(O)C(=O)CCC(=O)O ⇌ CCC(=O)C(O)C(C)=O + O=C=O,loss of carbon dioxide,-20.5
CC(=O)C(O)C(=O)CCC(=O)O + C#N ⇌ CC(O)(C#N)C(O)C(=O)CCC(=O)O,addition of hydrogen cyanide to the carbonyl group,-39.2
Nc1cnc(C(=O)O)nc1 + C ⇌ Cc1ncc(N)cn1 + O=CO,exchange of groups with methane,18.1
Nc1cnc(C(=O)O)nc1 + CN ⇌ CNC(=O)c1ncc(N)cn1 + O,condensation of the acid with methylamine,-38.0
Nc1cnc(C(=O)O)nc1 + CO ⇌ COC(=O)c1ncc(N)cn1 + O,esterification with methanol,-11.0
Nc1cnc(C(=O)O)nc1 + O[N+](=O)[O-] ⇌ Nc1cnc(C(=O)O)nc1[N+](=O)[O-] + O,nitration of the aromatic ring with nitric acid,-117.4